**Conformers, computed (gas phase, atoms numbered as in the SMILES, hydrogens last, machine-learned potential, ±0.4 kJ/mol)**

CC(=O)C[C@H]1CCC=C[C@@H]1c1ccc(Cl)cc1:

conformer: shape | energy above the lowest (kJ/mol)
1: C1-C2-C4-C5 -169°; C2-C4-C5-C6 71°; C9-C10-C11-C12 124° | 0.00
2: C1-C2-C4-C5 -177°; C2-C4-C5-C6 -66°; C9-C10-C11-C12 -51° | 2.92
3: C1-C2-C4-C5 142°; C2-C4-C5-C6 147°; C9-C10-C11-C12 119° | 4.00
4: C1-C2-C4-C5 -63°; C2-C4-C5-C6 178°; C9-C10-C11-C12 -54° | 4.98

CC(=O)C[C@H]1CCC=C[C@H]1c1ccc(F)cc1:

1: C1-C2-C4-C5 165°; C2-C4-C5-C6 174°; C9-C10-C11-C12 45° | 0.00
2: C1-C2-C4-C5 -167°; C2-C4-C5-C6 70°; C9-C10-C11-C12 41° | 5.00
3: C1-C2-C4-C5 158°; C2-C4-C5-C6 149°; C9-C10-C11-C12 -154° | 6.10
4: C1-C2-C4-C5 -167°; C2-C4-C5-C6 64°; C9-C10-C11-C12 -153° | 7.51
5: C1-C2-C4-C5 -93°; C2-C4-C5-C6 160°; C9-C10-C11-C12 37° | 8.49

CC(=O)C[C@H]1CCC=C[C@H]1c1cccs1:

1: C1-C2-C4-C5 164°; C2-C4-C5-C6 177°; C9-C10-C11-C12 -133° | 0.00
2: C1-C2-C4-C5 -168°; C2-C4-C5-C6 70°; C9-C10-C11-C12 -131° | 6.20
3: C1-C2-C4-C5 -167°; C2-C4-C5-C6 65°; C9-C10-C11-C12 21° | 9.23
4: C1-C2-C4-C5 159°; C2-C4-C5-C6 151°; C9-C10-C11-C12 33° | 9.42

CC(=O)N[C@H]1C=CCCC1:

1: C1-C2-N4-C5 177°; C2-N4-C5-C6 157° | 0.00
2: C1-C2-N4-C5 -178°; C2-N4-C5-C6 155° | 0.61
3: C1-C2-N4-C5 174°; C2-N4-C5-C6 155° | 1.68
4: C1-C2-N4-C5 -10°; C2-N4-C5-C6 152° | 11.65
5: C1-C2-N4-C5 178°; C2-N4-C5-C6 -59° | 12.26

CC(=O)N[C@H]1C=CCC[C@@H]1C(C)C:

1: C1-C2-N4-C5 179°; C2-N4-C5-C6 133°; C9-C10-C11-C12 72° | 0.00
2: C1-C2-N4-C5 -179°; C2-N4-C5-C6 121°; C9-C10-C11-C12 164° | 6.65
3: C1-C2-N4-C5 -174°; C2-N4-C5-C6 101°; C9-C10-C11-C12 71° | 9.81
4: C1-C2-N4-C5 -4°; C2-N4-C5-C6 124°; C9-C10-C11-C12 76° | 12.13
5: C1-C2-N4-C5 179°; C2-N4-C5-C6 152°; C9-C10-C11-C12 -85° | 12.31

CC(=O)N[C@H]1C=CCC[C@H]1O:

1: C1-C2-N4-C5 -178°; C2-N4-C5-C6 153°; C9-C10-O11-H24 152°; hydrogen bond O11-H···O3 1.99 Å | 0.00
2: C1-C2-N4-C5 -178°; C2-N4-C5-C6 80°; C9-C10-O11-H24 60° | 7.53
3: C1-C2-N4-C5 -179°; C2-N4-C5-C6 81°; C9-C10-O11-H24 59° | 7.59
4: C1-C2-N4-C5 -176°; C2-N4-C5-C6 85°; C9-C10-O11-H24 -64° | 11.24